Conformers (computed, isolated molecules, atoms numbered as in the SMILES, hydrogens last, ±0.004 eV)

OC[C@H]1C[C@@H](C(F)(F)F)CS[C@H]1NCc1cnc(C(F)F)s1:

conformer: shape | relative energy (eV)
1: H23-O1-C2-C3 175°; O1-C2-C3-C4 -58°; C4-C5-C6-F7 62°; S11-C12-N13-C14 -74°; C12-N13-C14-C15 -178°; C2 on C3 equatorial; C6 on C5 equatorial; N13 on C12 axial; hydrogen bond N13-H···O1 2.03 Å | 0.000
2: H23-O1-C2-C3 -174°; O1-C2-C3-C4 -174°; C4-C5-C6-F7 61°; S11-C12-N13-C14 -67°; C12-N13-C14-C15 -69°; C2 on C3 equatorial; C6 on C5 equatorial; N13 on C12 axial | 0.007
3: H23-O1-C2-C3 -65°; O1-C2-C3-C4 -59°; C4-C5-C6-F7 62°; S11-C12-N13-C14 48°; C12-N13-C14-C15 -178°; C2 on C3 equatorial; C6 on C5 equatorial; N13 on C12 axial; hydrogen bond O1-H···N13 2.02 Å | 0.060
4: H23-O1-C2-C3 -72°; O1-C2-C3-C4 177°; C4-C5-C6-F7 62°; S11-C12-N13-C14 -56°; C12-N13-C14-C15 102°; C2 on C3 equatorial; C6 on C5 equatorial; N13 on C12 axial | 0.072
5: H23-O1-C2-C3 -71°; O1-C2-C3-C4 -173°; C4-C5-C6-F7 -178°; S11-C12-N13-C14 -69°; C12-N13-C14-C15 179°; C2 on C3 equatorial; C6 on C5 equatorial; N13 on C12 axial | 0.109

OC[C@H]1C[C@H](F)CCN1:

1: H10-O1-C2-C3 35°; O1-C2-C3-C4 -178°; C2 on C3 axial; F6 on C5 equatorial; hydrogen bond O1-H···N9 2.15 Å | 0.000
2: H10-O1-C2-C3 -90°; O1-C2-C3-C4 -67°; C2 on C3 equatorial; F6 on C5 axial | 0.022
3: H10-O1-C2-C3 70°; O1-C2-C3-C4 57°; C2 on C3 equatorial; F6 on C5 axial | 0.069
4: H10-O1-C2-C3 172°; O1-C2-C3-C4 56°; C2 on C3 equatorial; F6 on C5 axial | 0.077
5: H10-O1-C2-C3 -71°; O1-C2-C3-C4 60°; C2 on C3 equatorial; F6 on C5 axial | 0.098

OC[C@H]1C[C@@H](F)CCN1:

1: H10-O1-C2-C3 -39°; O1-C2-C3-C4 -63°; C2 on C3 equatorial; F6 on C5 equatorial; hydrogen bond O1-H···N9 2.27 Å | 0.000
2: H10-O1-C2-C3 172°; O1-C2-C3-C4 177°; C2 on C3 equatorial; F6 on C5 equatorial | 0.011
3: H10-O1-C2-C3 -73°; O1-C2-C3-C4 179°; C2 on C3 equatorial; F6 on C5 equatorial | 0.027
4: H10-O1-C2-C3 -171°; O1-C2-C3-C4 -63°; C2 on C3 equatorial; F6 on C5 equatorial | 0.060
5: H10-O1-C2-C3 -174°; O1-C2-C3-C4 66°; C2 on C3 equatorial; F6 on C5 equatorial | 0.090

OC[C@H]1C[C@H](NCSc2nnns2)CCO1:

1: H17-O1-C2-C3 -53°; O1-C2-C3-C4 -63°; C4-C5-N6-C7 59°; C5-N6-C7-S8 56°; N6-C7-S8-C9 66° | 0.000
2: H17-O1-C2-C3 -60°; O1-C2-C3-C4 -56°; C4-C5-N6-C7 79°; C5-N6-C7-S8 61°; N6-C7-S8-C9 68° | 0.019
3: H17-O1-C2-C3 49°; O1-C2-C3-C4 -176°; C4-C5-N6-C7 73°; C5-N6-C7-S8 57°; N6-C7-S8-C9 65°; hydrogen bond O1-H···O16 2.23 Å | 0.024
4: H17-O1-C2-C3 35°; O1-C2-C3-C4 -177°; C4-C5-N6-C7 68°; C5-N6-C7-S8 79°; N6-C7-S8-C9 -101°; C2 on C3 axial; N6 on C5 equatorial; hydrogen bond O1-H···O16 2.19 Å | 0.049
5: H17-O1-C2-C3 -83°; O1-C2-C3-C4 63°; C4-C5-N6-C7 59°; C5-N6-C7-S8 57°; N6-C7-S8-C9 178°; C2 on C3 equatorial; N6 on C5 axial | 0.069

OC[C@H]1C[C@H](O)CC[C@](O)(/C=N/O)C1:

1: H15-O1-C2-C3 -5°; O1-C2-C3-C4 177°; C4-C5-O6-H22 176°; C8-C9-O10-H27 171°; C8-C9-C11-N12 -121°; hydrogen bond O1-H···N12 2.08 Å | 0.000
2: H15-O1-C2-C3 76°; O1-C2-C3-C4 175°; C4-C5-O6-H22 177°; C8-C9-O10-H27 -125°; C8-C9-C11-N12 123°; hydrogen bond O1-H···O10 1.99 Å; hydrogen bond O10-H···N12 2.00 Å | 0.023
3: H15-O1-C2-C3 177°; O1-C2-C3-C4 174°; C4-C5-O6-H22 -180°; C8-C9-O10-H27 -97°; C8-C9-C11-N12 105°; hydrogen bond O10-H···N12 2.08 Å | 0.047
4: H15-O1-C2-C3 -62°; O1-C2-C3-C4 -64°; C4-C5-O6-H22 171°; C8-C9-O10-H27 -124°; C8-C9-C11-N12 123°; hydrogen bond O1-H···O10 1.86 Å; hydrogen bond O10-H···N12 1.99 Å | 0.058
5: H15-O1-C2-C3 -176°; O1-C2-C3-C4 -62°; C4-C5-O6-H22 60°; C8-C9-O10-H27 -97°; C8-C9-C11-N12 109°; hydrogen bond O10-H···N12 2.09 Å | 0.077

OC[C@H]1C[C@H](O)CC[C@](O)(/C=N\O)C1:

1: H15-O1-C2-C3 -180°; O1-C2-C3-C4 61°; C4-C5-O6-H22 51°; C8-C9-O10-H27 -71°; C8-C9-C11-N12 75°; hydrogen bond O10-H···O13 1.94 Å | 0.000
2: H15-O1-C2-C3 178°; O1-C2-C3-C4 175°; C4-C5-O6-H22 -172°; C8-C9-O10-H27 -69°; C8-C9-C11-N12 71°; hydrogen bond O10-H···O13 1.99 Å | 0.039
3: H15-O1-C2-C3 -67°; O1-C2-C3-C4 57°; C4-C5-O6-H22 172°; C8-C9-O10-H27 -169°; C8-C9-C11-N12 164°; hydrogen bond O10-H···O13 1.98 Å | 0.069
4: H15-O1-C2-C3 -68°; O1-C2-C3-C4 179°; C4-C5-O6-H22 175°; C8-C9-O10-H27 -69°; C8-C9-C11-N12 72°; hydrogen bond O10-H···O13 1.94 Å | 0.074
5: H15-O1-C2-C3 72°; O1-C2-C3-C4 178°; C4-C5-O6-H22 174°; C8-C9-O10-H27 -165°; C8-C9-C11-N12 163°; hydrogen bond O10-H···O13 1.93 Å | 0.077